# Computed conformers (gas phase, atoms numbered as in the SMILES, hydrogens last, from a machine-learned potential, ±0.1 kcal/mol)

## O=CCOC(=O)OCOc1ccccc1

{"conformer": "1", "shape": "O1-C2-C3-O4 -179°; C2-C3-O4-C5 -71°; C3-O4-C5-O6 1°; O4-C5-O7-C8 174°; C5-O7-C8-O9 -82°", "delta_e_kcal_per_mol": 0.00}
{"conformer": "2", "shape": "O1-C2-C3-O4 1°; C2-C3-O4-C5 -75°; C3-O4-C5-O6 -7°; O4-C5-O7-C8 -176°; C5-O7-C8-O9 81°", "delta_e_kcal_per_mol": 0.28}
{"conformer": "3", "shape": "O1-C2-C3-O4 1°; C2-C3-O4-C5 -73°; C3-O4-C5-O6 -9°; O4-C5-O7-C8 -179°; C5-O7-C8-O9 180°", "delta_e_kcal_per_mol": 0.65}
{"conformer": "4", "shape": "O1-C2-C3-O4 -178°; C2-C3-O4-C5 -177°; C3-O4-C5-O6 1°; O4-C5-O7-C8 175°; C5-O7-C8-O9 -81°", "delta_e_kcal_per_mol": 0.69}
{"conformer": "5", "shape": "O1-C2-C3-O4 1°; C2-C3-O4-C5 -73°; C3-O4-C5-O6 -7°; O4-C5-O7-C8 -180°; C5-O7-C8-O9 -180°", "delta_e_kcal_per_mol": 1.25}

## O=CCOC(=O)OC[N+](=O)[O-]

{"conformer": "1", "shape": "O1-C2-C3-O4 1°; C2-C3-O4-C5 -73°; C3-O4-C5-O6 -7°; O4-C5-O7-C8 175°; C5-O7-C8-N9 -79°", "delta_e_kcal_per_mol": 0.00}
{"conformer": "2", "shape": "O1-C2-C3-O4 178°; C2-C3-O4-C5 71°; C3-O4-C5-O6 2°; O4-C5-O7-C8 172°; C5-O7-C8-N9 -77°", "delta_e_kcal_per_mol": 0.49}
{"conformer": "3", "shape": "O1-C2-C3-O4 170°; C2-C3-O4-C5 176°; C3-O4-C5-O6 1°; O4-C5-O7-C8 173°; C5-O7-C8-N9 -79°", "delta_e_kcal_per_mol": 1.38}

## O=CCOC(=O)OC[SiH3]

{"conformer": "1", "shape": "O1-C2-C3-O4 0°; C2-C3-O4-C5 -73°; C3-O4-C5-O6 -7°; O4-C5-O7-C8 -180°; C5-O7-C8-Si9 -180°", "delta_e_kcal_per_mol": 0.00}
{"conformer": "2", "shape": "O1-C2-C3-O4 -179°; C2-C3-O4-C5 70°; C3-O4-C5-O6 -1°; O4-C5-O7-C8 180°; C5-O7-C8-Si9 -178°", "delta_e_kcal_per_mol": 0.07}
{"conformer": "3", "shape": "O1-C2-C3-O4 179°; C2-C3-O4-C5 71°; C3-O4-C5-O6 -1°; O4-C5-O7-C8 178°; C5-O7-C8-Si9 -85°", "delta_e_kcal_per_mol": 0.43}
{"conformer": "4", "shape": "O1-C2-C3-O4 1°; C2-C3-O4-C5 -74°; C3-O4-C5-O6 -7°; O4-C5-O7-C8 179°; C5-O7-C8-Si9 -87°", "delta_e_kcal_per_mol": 0.45}
{"conformer": "5", "shape": "O1-C2-C3-O4 -174°; C2-C3-O4-C5 -174°; C3-O4-C5-O6 1°; O4-C5-O7-C8 -180°; C5-O7-C8-Si9 -176°", "delta_e_kcal_per_mol": 0.85}

## C#CCCOC=O

{"conformer": "1", "shape": "C2-C3-C4-O5 -175°; C3-C4-O5-C6 -82°; C4-O5-C6-O7 0°", "delta_e_kcal_per_mol": 0.00}
{"conformer": "2", "shape": "C2-C3-C4-O5 180°; C3-C4-O5-C6 180°; C4-O5-C6-O7 0°", "delta_e_kcal_per_mol": 0.14}
{"conformer": "3", "shape": "C2-C3-C4-O5 -61°; C3-C4-O5-C6 -80°; C4-O5-C6-O7 0°", "delta_e_kcal_per_mol": 0.37}
{"conformer": "4", "shape": "C2-C3-C4-O5 66°; C3-C4-O5-C6 -178°; C4-O5-C6-O7 -1°", "delta_e_kcal_per_mol": 0.59}
{"conformer": "5", "shape": "C2-C3-C4-O5 64°; C3-C4-O5-C6 -115°; C4-O5-C6-O7 -4°", "delta_e_kcal_per_mol": 1.16}

## CC(=O)COC=O

{"conformer": "1", "shape": "C1-C2-C4-O5 174°; C2-C4-O5-C6 -73°; C4-O5-C6-O7 -5°", "delta_e_kcal_per_mol": 0.00}
{"conformer": "2", "shape": "C1-C2-C4-O5 -5°; C2-C4-O5-C6 84°; C4-O5-C6-O7 -3°", "delta_e_kcal_per_mol": 0.46}
{"conformer": "3", "shape": "C1-C2-C4-O5 -14°; C2-C4-O5-C6 170°; C4-O5-C6-O7 0°", "delta_e_kcal_per_mol": 1.03}
{"conformer": "4", "shape": "C1-C2-C4-O5 179°; C2-C4-O5-C6 -180°; C4-O5-C6-O7 0°", "delta_e_kcal_per_mol": 2.10}

## CC(=O)NCOC=O

{"conformer": "1", "shape": "C1-C2-N4-C5 -175°; C2-N4-C5-O6 94°; N4-C5-O6-C7 68°; C5-O6-C7-O8 -2°", "delta_e_kcal_per_mol": 0.00}
{"conformer": "2", "shape": "C1-C2-N4-C5 -176°; C2-N4-C5-O6 91°; N4-C5-O6-C7 68°; C5-O6-C7-O8 -1°", "delta_e_kcal_per_mol": 0.02}
{"conformer": "3", "shape": "C1-C2-N4-C5 174°; C2-N4-C5-O6 -87°; N4-C5-O6-C7 -179°; C5-O6-C7-O8 1°", "delta_e_kcal_per_mol": 2.52}
{"conformer": "4", "shape": "C1-C2-N4-C5 -13°; C2-N4-C5-O6 -77°; N4-C5-O6-C7 -180°; C5-O6-C7-O8 0°", "delta_e_kcal_per_mol": 3.66}
{"conformer": "5", "shape": "C1-C2-N4-C5 -174°; C2-N4-C5-O6 87°; N4-C5-O6-C7 -92°; C5-O6-C7-O8 177°", "delta_e_kcal_per_mol": 4.42}